Electron affinities of radicals (computed, isolated molecules, 298.15 K, ±1.9 kJ/mol)

{"radical": "[NH]C(=O)CN=CCF", "anion": "[NH-]C(=O)CN=CCF", "electron_affinity_kj_per_mol": 308}
{"radical": "NC(=O)[CH]N=CCF", "anion": "NC(=O)[CH-]N=CCF", "electron_affinity_kj_per_mol": 200}
{"radical": "[O]C(CS)CCO", "anion": "[O-]C(CS)CCO", "electron_affinity_kj_per_mol": 278}
{"radical": "OCCC(O)C[S]", "anion": "OCCC(O)C[S-]", "electron_affinity_kj_per_mol": 259}
{"radical": "C[Si](C)(C)CC([NH])=S", "anion": "C[Si](C)(C)CC([NH-])=S", "electron_affinity_kj_per_mol": 275}
{"radical": "[O]CC1C=CC=C1", "anion": "[O-]CC1C=CC=C1", "electron_affinity_kj_per_mol": 203}
{"radical": "C=CCCC(C)C[NH]", "anion": "C=CCCC(C)C[NH-]", "electron_affinity_kj_per_mol": 82}